Bond lengths and angles of C/N=C(\CCO)C(N)=O (computed, gas phase, atoms numbered as in the SMILES, hydrogens last)

bond	length (Å)
C1-N2	1.456
N2=C3	1.273
C3-C4	1.503
C4-C5	1.530
C5-O6	1.409
C3-C7	1.515
C7-N8	1.341
C7=O9	1.225

angle	value (degrees)
C1-N2-C3	118.9
N2-C3-C4	127.8
N2-C3-C7	116.5
C4-C3-C7	115.6
C3-C4-C5	112.8
C4-C5-O6	113.2
C3-C7-N8	114.9
C3-C7-O9	120.8
N8-C7-O9	124.3